Electron affinities of radicals, calculated (gas phase, 298.15 K, ±0.5 kcal/mol)

radical,anion,electron affinity (kcal/mol)
C#Cc1cocc1NC([CH2])=O,C#Cc1cocc1NC([CH2-])=O,43.6
C#Cc1cocc1OC([CH2])=O,C#Cc1cocc1OC([CH2-])=O,51.6
C#Cc1cocc1[N]C(C)=O,C#Cc1cocc1[N-]C(C)=O,63.6
[C]#Cc1cocc1OC(C)=O,[C-]#Cc1cocc1OC(C)=O,75.9
[C]#Cc1cocc1NC(C)=O,[C-]#Cc1cocc1NC(C)=O,80.0
[C]#Cc1cocc1[N+](=O)[O-],[C-]#Cc1cocc1[N+](=O)[O-],81.4
C=Cc1cocc1C([O])=O,C=Cc1cocc1C(=O)[O-],85.8